Molecules in contact (calculated, gas phase, best geometry found, against the relaxed molecules far apart, ±0.004 eV)

pair	energy gained on contact (eV)
CC(C)[C@@H]1C=N1 with S	0.155
OC[C@@H](O)CBr with CF	0.139
NC/C=N/CCl with Cc1ccccc1	0.296
OC1C=C1 with NC=O	0.428
C#C with c1cc[nH]c1	0.159
CC=C=CO with c1ccccc1	0.148
C#CC1C=C1 with Clc1ccccc1	0.173
C[Si](C)(C)CF with N#Cc1ccccc1	0.169
Fc1ccccc1 with N#Cc1ccccc1	0.210
NCC(=O)CO with CSC	0.264
C[C@@H](Br)CF with Oc1ccccc1	0.261
COC(C)=O with CO	0.294